## Computed geometry (isolated molecules, Å, at the energy minimum)

### Cc1ccccc1O[C@@H]1NCC[C@@H]1C(N)=O, C12H16N2O2

32
Cc1ccccc1O[C@@H]1NCC[C@@H]1C(N)=O C12H16N2O2
C 0.761 1.147 -2.375
C 1.697 0.434 -1.445
C 3.034 0.228 -1.753
C 3.892 -0.442 -0.881
C 3.400 -0.914 0.324
C 2.061 -0.722 0.664
C 1.218 -0.049 -0.217
O -0.100 0.210 0.024
C -0.699 -0.356 1.198
N -0.916 -1.766 1.125
C -1.998 -1.964 0.153
C -2.968 -0.821 0.477
C -2.126 0.204 1.255
C -2.219 1.624 0.714
N -1.597 2.561 1.489
O -2.835 1.921 -0.287
H 1.285 1.458 -3.276
H -0.073 0.504 -2.657
H 0.325 2.025 -1.899
H 3.411 0.601 -2.697
H 4.928 -0.591 -1.146
H 4.050 -1.437 1.012
H 1.701 -1.095 1.611
H -0.088 -0.093 2.063
H -0.075 -2.280 0.898
H -1.642 -1.879 -0.877
H -2.442 -2.947 0.287
H -3.793 -1.172 1.091
H -3.376 -0.363 -0.419
H -2.423 0.228 2.303
H -0.906 2.274 2.158
H -1.488 3.473 1.083

Rotational constants (GHz): 0.905, 0.369, 0.322

### COOCSC, C3H8O2S

14
COOCSC C3H8O2S
C -0.278 1.926 1.004
O 0.700 1.010 1.457
O 0.105 -0.305 1.292
C 0.989 -1.032 0.473
S 1.004 -0.547 -1.260
C -0.666 -1.068 -1.691
H -1.201 1.813 1.570
H 0.154 2.906 1.196
H -0.463 1.800 -0.062
H 2.010 -0.942 0.839
H 0.646 -2.063 0.565
H -0.818 -0.823 -2.739
H -1.398 -0.536 -1.089
H -0.783 -2.141 -1.556

Rotational constants (GHz): 4.727, 1.782, 1.630

### CCc1nc([Si](C)(C)C)ccc1C(=O)OC, C12H19NO2Si

35
CCc1nc([Si](C)(C)C)ccc1C(=O)OC C12H19NO2Si
C 1.810 0.839 2.758
C 0.654 1.540 2.046
C 0.389 0.920 0.702
N -0.454 -0.119 0.729
C -0.767 -0.773 -0.407
Si -1.927 -2.239 -0.145
C -2.332 -2.996 -1.804
C -1.040 -3.466 0.943
C -3.468 -1.616 0.696
C -0.249 -0.374 -1.639
C 0.622 0.701 -1.686
C 0.969 1.354 -0.505
C 1.957 2.465 -0.545
O 2.602 2.866 0.392
O 2.078 2.981 -1.782
C 3.052 4.024 -1.887
H 2.737 0.970 2.203
H 1.602 -0.226 2.854
H 1.949 1.252 3.756
H -0.259 1.417 2.626
H 0.873 2.599 1.949
H -2.818 -2.274 -2.463
H -3.011 -3.842 -1.683
H -1.436 -3.362 -2.306
H -0.155 -3.864 0.446
H -0.720 -2.981 1.865
H -1.688 -4.305 1.203
H -3.204 -1.099 1.618
H -4.137 -2.442 0.944
H -4.014 -0.918 0.060
H -0.521 -0.901 -2.544
H 1.046 1.034 -2.621
H 3.028 4.339 -2.924
H 2.796 4.848 -1.227
H 4.037 3.648 -1.621

Rotational constants (GHz): 0.897, 0.248, 0.211

### NC(=O)c1cc(Cc2cccc(Sc3cccnc3)c2)ccn1, C18H15N3OS

38
NC(=O)c1cc(Cc2cccc(Sc3cccnc3)c2)ccn1 C18H15N3OS
N 0.554 1.759 -4.252
C 0.413 1.464 -2.947
O -0.251 2.121 -2.160
C 1.151 0.226 -2.514
C 1.066 -0.173 -1.190
C 1.733 -1.328 -0.786
C 1.645 -1.818 0.640
C 0.209 -1.988 1.070
C -0.479 -3.168 0.796
C -1.828 -3.277 1.116
C -2.507 -2.205 1.682
C -1.822 -1.023 1.965
S -2.745 0.287 2.710
C -1.767 1.705 2.321
C -1.498 2.090 1.008
C -0.741 3.231 0.797
C -0.310 3.958 1.904
N -0.568 3.611 3.167
C -1.276 2.495 3.359
C -0.461 -0.930 1.679
C 2.462 -2.011 -1.753
C 2.491 -1.529 -3.059
N 1.848 -0.431 -3.450
H 1.109 1.152 -4.829
H 0.082 2.561 -4.624
H 0.471 0.416 -0.508
H 2.139 -1.098 1.295
H 2.182 -2.762 0.730
H 0.036 -3.994 0.325
H -2.361 -4.192 0.902
H -3.565 -2.278 1.895
H -1.858 1.507 0.171
H -0.496 3.541 -0.208
H 0.274 4.860 1.772
H -1.466 2.210 4.386
H 0.079 -0.022 1.916
H 3.002 -2.914 -1.502
H 3.053 -2.052 -3.822

Rotational constants (GHz): 0.304, 0.193, 0.137

### C#C[C@@H]1C[C@@H]2CCCC[C@@H](C(F)F)[C@@H]2C1, C13H18F2

33
C#C[C@@H]1C[C@@H]2CCCC[C@@H](C(F)F)[C@@H]2C1 C13H18F2
C 4.922 -0.782 0.051
C 3.771 -0.733 0.407
C 2.369 -0.665 0.801
C 1.467 -1.674 0.089
C 0.034 -1.166 0.321
C -0.865 -1.566 -0.847
C -2.362 -1.383 -0.613
C -2.862 0.044 -0.782
C -2.222 1.066 0.148
C -0.732 1.306 -0.128
C -0.369 2.739 0.190
F -0.635 3.023 1.498
F -1.118 3.599 -0.556
C 0.189 0.359 0.643
C 1.684 0.657 0.450
H 5.937 -0.825 -0.257
H 2.297 -0.820 1.882
H 1.700 -1.647 -0.979
H 1.614 -2.697 0.433
H -0.368 -1.654 1.212
H -0.559 -1.036 -1.755
H -0.671 -2.624 -1.041
H -2.610 -1.741 0.391
H -2.908 -2.022 -1.310
H -3.943 0.059 -0.628
H -2.694 0.360 -1.816
H -2.347 0.757 1.189
H -2.757 2.010 0.038
H -0.542 1.201 -1.201
H 0.676 2.983 0.007
H -0.041 0.497 1.702
H 1.898 0.889 -0.598
H 2.043 1.485 1.059

Rotational constants (GHz): 0.785, 0.427, 0.303

### C#C[C@@H]1C[C@@H]2CCCC[C@@H](C(F)F)[C@H]2C1, C13H18F2

33
C#C[C@@H]1C[C@@H]2CCCC[C@@H](C(F)F)[C@H]2C1 C13H18F2
C -2.535 1.308 -2.757
C -2.543 0.606 -1.775
C -2.533 -0.241 -0.581
C -2.113 0.542 0.679
C -0.566 0.498 0.723
C 0.056 1.873 0.491
C 1.563 1.941 0.712
C 2.406 0.909 -0.038
C 2.252 -0.519 0.492
C 1.113 -1.326 -0.142
C 0.860 -2.585 0.655
F 0.366 -2.295 1.895
F 2.025 -3.264 0.851
C -0.164 -0.509 -0.382
C -1.438 -1.311 -0.664
H -2.539 1.926 -3.620
H -3.522 -0.683 -0.465
H -2.530 0.038 1.551
H -2.497 1.561 0.669
H -0.249 0.125 1.699
H -0.420 2.596 1.158
H -0.186 2.187 -0.530
H 1.771 1.826 1.780
H 1.905 2.942 0.440
H 2.192 0.946 -1.110
H 3.453 1.197 0.070
H 3.178 -1.071 0.337
H 2.103 -0.476 1.574
H 1.452 -1.685 -1.119
H 0.163 -3.273 0.181
H 0.022 0.085 -1.281
H -1.418 -1.832 -1.620
H -1.628 -2.037 0.129

Rotational constants (GHz): 0.840, 0.470, 0.372